# Enthalpies of isomers (computed, isolated molecules, 298.15 K)

## C12H15NO2 (±0.2 kcal/mol)

| isomer | ΔH relative to the lowest isomer listed (kcal/mol) |
| --- | --- |
| COc1ccc(/C=N/CCC(C)=O)cc1 | 0.0 |
| COc1ccc(/C=N\CCC(C)=O)cc1 | 6.3 |

## C11H14O2S (±0.2 kcal/mol)

| isomer | ΔH relative to the lowest isomer listed (kcal/mol) |
| --- | --- |
| Cc1ccc(C/C(O)=C\[S@@](C)=O)cc1 | 7.5 |
| Cc1ccc(C/C(O)=C/[S@@](C)=O)cc1 | 0.0 |

## C7H9N (±0.18 kcal/mol)

| isomer | ΔH relative to the lowest isomer listed (kcal/mol) |
| --- | --- |
| C=C/C=C/C=N/C=C | 0.0 |
| C=C/C=C/C=N\C=C | 4.1 |
| C=C/C=C\C=N\C=C | 2.0 |
| C=C/C=C\C=N/C=C | 6.4 |

## C11H22BNO7S (±0.3 kcal/mol)

| isomer | ΔH relative to the lowest isomer listed (kcal/mol) |
| --- | --- |
| CC[C@@H]1[C@H](N(C)C)OCC[C@]1(B(O)O)S(=O)(=O)CC(=O)O | 4.0 |
| CC[C@@H]1[C@H](N(C)C)OCC[C@@]1(B(O)O)S(=O)(=O)CC(=O)O | 0.0 |
| CC[C@@H]1[C@@H](N(C)C)OCC[C@@]1(B(O)O)S(=O)(=O)CC(=O)O | 2.9 |
| CC[C@@H]1[C@@H](N(C)C)OCC[C@]1(B(O)O)S(=O)(=O)CC(=O)O | 2.2 |

## C6H10O4Si (±0.2 kcal/mol)

| isomer | ΔH relative to the lowest isomer listed (kcal/mol) |
| --- | --- |
| O=C(O)CC(=O)/C=C/[C@@H](O)[SiH3] | 0.0 |
| O=C(O)CC(=O)/C=C\[C@@H](O)[SiH3] | 1.4 |

## C8H5ClN2O2 (±0.6 kcal/mol)

| isomer | ΔH relative to the lowest isomer listed (kcal/mol) |
| --- | --- |
| O=C(O)c1ccc2nc(Cl)[nH]c2c1 | 0.0 |
| O=[N+]([O-])c1ccc2c(Cl)c[nH]c2c1 | 80.7 |
| N#Cc1ccc(N(Cl)C(=O)O)cc1 | 41.9 |
| N#CN(C(=O)O)c1ccc(Cl)cc1 | 23.5 |

## C10H9BrO (±0.2 kcal/mol)

| isomer | ΔH relative to the lowest isomer listed (kcal/mol) |
| --- | --- |
| Br/C=C/c1cccc([C@@H]2CO2)c1 | 0.0 |
| Br/C=C\c1cccc([C@@H]2CO2)c1 | 1.3 |

## C4H6O3S (±0.18 kcal/mol)

| isomer | ΔH relative to the lowest isomer listed (kcal/mol) |
| --- | --- |
| O=C1O[C@@H](O)C[C@H]1S | 0.4 |
| O=C1O[C@@H](O)C[C@@H]1S | 0.0 |